**Calculated conformers (gas phase, atoms numbered as in the SMILES, hydrogens last, from a machine-learned potential, ±0.4 kJ/mol)**

**CC[C@H](C)c1n[nH]c(C(F)(F)F)n1**

conformer	shape	energy above the lowest (kJ/mol)
1	C1-C2-C3-C4 -176°; C2-C3-C5-N6 -121°; N7-C8-C9-F10 -120°	0.0
2	C1-C2-C3-C4 -64°; C2-C3-C5-N6 -115°; N7-C8-C9-F10 120°	3.5
3	C1-C2-C3-C4 -176°; C2-C3-C5-N6 62°; N7-C8-C9-F10 1°	3.7
4	C1-C2-C3-C4 59°; C2-C3-C5-N6 -92°; N7-C8-C9-F10 -120°	5.9
5	C1-C2-C3-C4 -63°; C2-C3-C5-N6 64°; N7-C8-C9-F10 -119°	6.9

**NC(=O)[C@H]1CN[C@H](C(F)(F)F)C[C@]1(Cl)C(F)(F)OC(F)(F)F**

conformer	shape	energy above the lowest (kJ/mol)
1	H23-N1-C2-O3 12°; N1-C2-C4-C5 -59°; N6-C7-C8-F9 -64°; C12-C13-C15-F16 55°; C13-C15-O18-C19 163°; C2 on C4 equatorial; C8 on C7 equatorial; Cl14 on C13 axial; C15 on C13 equatorial	0.0
2	H23-N1-C2-O3 162°; N1-C2-C4-C5 -58°; N6-C7-C8-F9 175°; C12-C13-C15-F16 174°; C13-C15-O18-C19 -164°; C2 on C4 equatorial; C8 on C7 equatorial; Cl14 on C13 axial; C15 on C13 equatorial	0.1
3	H23-N1-C2-O3 12°; N1-C2-C4-C5 -59°; N6-C7-C8-F9 56°; C12-C13-C15-F16 174°; C13-C15-O18-C19 164°; C2 on C4 equatorial; C8 on C7 equatorial; Cl14 on C13 axial; C15 on C13 equatorial	0.5
4	H23-N1-C2-O3 -12°; N1-C2-C4-C5 131°; N6-C7-C8-F9 61°; C12-C13-C15-F16 54°; C13-C15-O18-C19 -165°; C2 on C4 equatorial; C8 on C7 equatorial; Cl14 on C13 axial; C15 on C13 equatorial	3.0
5	H23-N1-C2-O3 -165°; N1-C2-C4-C5 131°; N6-C7-C8-F9 -178°; C12-C13-C15-F16 -70°; C13-C15-O18-C19 162°; C2 on C4 equatorial; C8 on C7 equatorial; Cl14 on C13 axial; C15 on C13 equatorial	3.5

**NC(=O)[C@H]1CN[C@@H](C(F)(F)F)C[C@]1(Cl)C(F)(F)OC(F)(F)F**

conformer	shape	energy above the lowest (kJ/mol)
1	H23-N1-C2-O3 -10°; N1-C2-C4-C5 121°; N6-C7-C8-F9 177°; C12-C13-C15-F16 -61°; C13-C15-O18-C19 -160°; C2 on C4 axial; C8 on C7 equatorial; Cl14 on C13 equatorial; C15 on C13 axial; hydrogen bond N6-H···O3 2.21 Å	0.0
2	H23-N1-C2-O3 -10°; N1-C2-C4-C5 120°; N6-C7-C8-F9 -63°; C12-C13-C15-F16 57°; C13-C15-O18-C19 -162°; C2 on C4 axial; C8 on C7 equatorial; Cl14 on C13 equatorial; C15 on C13 axial; hydrogen bond N6-H···O3 2.22 Å	2.2
3	H23-N1-C2-O3 163°; N1-C2-C4-C5 -61°; N6-C7-C8-F9 176°; C12-C13-C15-F16 -65°; C13-C15-O18-C19 -162°; C2 on C4 equatorial; C8 on C7 axial; Cl14 on C13 axial; C15 on C13 equatorial	21.6
4	H23-N1-C2-O3 13°; N1-C2-C4-C5 -83°; N6-C7-C8-F9 177°; C12-C13-C15-F16 57°; C13-C15-O18-C19 -162°; C2 on C4 axial; C8 on C7 equatorial; Cl14 on C13 equatorial; C15 on C13 axial	24.0
5	H23-N1-C2-O3 151°; N1-C2-C4-C5 -86°; N6-C7-C8-F9 58°; C12-C13-C15-F16 56°; C13-C15-O18-C19 162°; C2 on C4 axial; C8 on C7 equatorial; Cl14 on C13 equatorial; C15 on C13 axial	24.0

**NC(=O)[C@H]1CN[C@@H](C(F)(F)F)C[C@@]1(Cl)C(F)(F)OC(F)(F)F**

conformer	shape	energy above the lowest (kJ/mol)
1	H23-N1-C2-O3 -9°; N1-C2-C4-C5 123°; N6-C7-C8-F9 178°; C12-C13-C15-F16 59°; C13-C15-O18-C19 -166°; C2 on C4 axial; C8 on C7 equatorial; Cl14 on C13 axial; C15 on C13 equatorial; hydrogen bond N6-H···O3 2.20 Å	0.0
2	H23-N1-C2-O3 -167°; N1-C2-C4-C5 -46°; N6-C7-C8-F9 64°; C12-C13-C15-F16 57°; C13-C15-O18-C19 -166°; C2 on C4 axial; C8 on C7 equatorial; Cl14 on C13 axial; C15 on C13 equatorial; hydrogen bond N1-H···N6 2.07 Å	1.3
3	H23-N1-C2-O3 -166°; N1-C2-C4-C5 -47°; N6-C7-C8-F9 -57°; C12-C13-C15-F16 179°; C13-C15-O18-C19 -162°; C2 on C4 axial; C8 on C7 equatorial; Cl14 on C13 axial; C15 on C13 equatorial; hydrogen bond N1-H···N6 2.07 Å	3.4
4	H23-N1-C2-O3 -6°; N1-C2-C4-C5 -47°; N6-C7-C8-F9 -57°; C12-C13-C15-F16 59°; C13-C15-O18-C19 161°; C2 on C4 axial; C8 on C7 equatorial; Cl14 on C13 axial; C15 on C13 equatorial; hydrogen bond N1-H···N6 2.07 Å	4.0
5	H23-N1-C2-O3 -6°; N1-C2-C4-C5 -46°; N6-C7-C8-F9 64°; C12-C13-C15-F16 53°; C13-C15-O18-C19 73°; C2 on C4 axial; C8 on C7 equatorial; Cl14 on C13 axial; C15 on C13 equatorial; hydrogen bond N1-H···N6 2.06 Å	20.5

**CS(=O)(=O)c1nc2ccc(CO)cc2[nH]1**

conformer	shape	energy above the lowest (kJ/mol)
1	C1-S2-C5-N6 52°; C9-C10-C11-O12 151°; C10-C11-O12-H23 -63°	0.0
2	C1-S2-C5-N6 -50°; C9-C10-C11-O12 152°; C10-C11-O12-H23 -63°	0.3
3	C1-S2-C5-N6 49°; C9-C10-C11-O12 -55°; C10-C11-O12-H23 -54°	0.6
4	C1-S2-C5-N6 52°; C9-C10-C11-O12 180°; C10-C11-O12-H23 178°	1.2
5	C1-S2-C5-N6 -49°; C9-C10-C11-O12 61°; C10-C11-O12-H23 -173°	5.0

**N/C=C/C=C/C=C/[SiH3]**

conformer	shape	energy above the lowest (kJ/mol)
1	H9-N1-C2-C3 153°; C2-C3-C4-C5 180°; C4-C5-C6-C7 180°	0.0
2	H9-N1-C2-C3 18°; C2-C3-C4-C5 179°; C4-C5-C6-C7 -21°	13.2
3	H9-N1-C2-C3 -157°; C2-C3-C4-C5 -23°; C4-C5-C6-C7 -180°	14.4
4	H9-N1-C2-C3 14°; C2-C3-C4-C5 -29°; C4-C5-C6-C7 -26°	25.6
5	H9-N1-C2-C3 -14°; C2-C3-C4-C5 27°; C4-C5-C6-C7 -16°	27.9